Calculated effects of one substituent (isolated molecules, 298.15 K, from a machine-learned potential, ±3 kJ/mol):

**Bond dissociation enthalpy**

{"substituent": "hydroxymethyl", "molecule": "OCc1cccc(CCCc2ccccc2)c1", "product": "OCc1cccc([CH]CCc2ccccc2)c1 + [H]", "bond_dissociation_enthalpy_kj_per_mol": 362}
{"substituent": "acetyl", "molecule": "CC(=O)c1cccc(CCCc2ccccc2)c1", "product": "CC(=O)c1cccc([CH]CCc2ccccc2)c1 + [H]", "bond_dissociation_enthalpy_kj_per_mol": 364}
{"substituent": "cyano", "molecule": "N#Cc1cccc(CCCc2ccccc2)c1", "product": "N#Cc1cccc([CH]CCc2ccccc2)c1 + [H]", "bond_dissociation_enthalpy_kj_per_mol": 365}
{"substituent": "bromo", "molecule": "Brc1cccc(CCCc2ccccc2)c1", "product": "Brc1cccc([CH]CCc2ccccc2)c1 + [H]", "bond_dissociation_enthalpy_kj_per_mol": 365}
{"substituent": "H", "molecule": "c1ccc(CCCc2ccccc2)cc1", "product": "[CH](CCc1ccccc1)c1ccccc1 + [H]", "bond_dissociation_enthalpy_kj_per_mol": 367}
{"substituent": "ethynyl", "molecule": "C#Cc1cccc(CCCc2ccccc2)c1", "product": "C#Cc1cccc([CH]CCc2ccccc2)c1 + [H]", "bond_dissociation_enthalpy_kj_per_mol": 368}
{"substituent": "fluoro", "molecule": "Fc1cccc(CCCc2ccccc2)c1", "product": "Fc1cccc([CH]CCc2ccccc2)c1 + [H]", "bond_dissociation_enthalpy_kj_per_mol": 370}
{"substituent": "hydroxy", "molecule": "Oc1cccc(CCCc2ccccc2)c1", "product": "Oc1cccc([CH]CCc2ccccc2)c1 + [H]", "bond_dissociation_enthalpy_kj_per_mol": 370}
{"substituent": "ethyl", "molecule": "CCc1cccc(CCCc2ccccc2)c1", "product": "CCc1cccc([CH]CCc2ccccc2)c1 + [H]", "bond_dissociation_enthalpy_kj_per_mol": 371}
{"substituent": "formyl", "molecule": "O=Cc1cccc(CCCc2ccccc2)c1", "product": "O=Cc1cccc([CH]CCc2ccccc2)c1 + [H]", "bond_dissociation_enthalpy_kj_per_mol": 371}
{"substituent": "amino", "molecule": "Nc1cccc(CCCc2ccccc2)c1", "product": "Nc1cccc([CH]CCc2ccccc2)c1 + [H]", "bond_dissociation_enthalpy_kj_per_mol": 371}
{"substituent": "aminomethyl", "molecule": "NCc1cccc(CCCc2ccccc2)c1", "product": "NCc1cccc([CH]CCc2ccccc2)c1 + [H]", "bond_dissociation_enthalpy_kj_per_mol": 372}
{"substituent": "methylthio", "molecule": "CSc1cccc(CCCc2ccccc2)c1", "product": "CSc1cccc([CH]CCc2ccccc2)c1 + [H]", "bond_dissociation_enthalpy_kj_per_mol": 372}
{"substituent": "vinyl", "molecule": "C=Cc1cccc(CCCc2ccccc2)c1", "product": "C=Cc1cccc([CH]CCc2ccccc2)c1 + [H]", "bond_dissociation_enthalpy_kj_per_mol": 372}
{"substituent": "chloro", "molecule": "Clc1cccc(CCCc2ccccc2)c1", "product": "Clc1cccc([CH]CCc2ccccc2)c1 + [H]", "bond_dissociation_enthalpy_kj_per_mol": 373}
{"substituent": "cyclopropyl", "molecule": "c1ccc(CCCc2cccc(C3CC3)c2)cc1", "product": "[CH](CCc1ccccc1)c1cccc(C2CC2)c1 + [H]", "bond_dissociation_enthalpy_kj_per_mol": 373}
{"substituent": "carboxy", "molecule": "O=C(O)c1cccc(CCCc2ccccc2)c1", "product": "O=C(O)c1cccc([CH]CCc2ccccc2)c1 + [H]", "bond_dissociation_enthalpy_kj_per_mol": 373}
{"substituent": "dimethylamino", "molecule": "CN(C)c1cccc(CCCc2ccccc2)c1", "product": "CN(C)c1cccc([CH]CCc2ccccc2)c1 + [H]", "bond_dissociation_enthalpy_kj_per_mol": 373}
{"substituent": "nitro", "molecule": "O=[N+]([O-])c1cccc(CCCc2ccccc2)c1", "product": "O=[N+]([O-])c1cccc([CH]CCc2ccccc2)c1 + [H]", "bond_dissociation_enthalpy_kj_per_mol": 373}
{"substituent": "carbamoyl", "molecule": "NC(=O)c1cccc(CCCc2ccccc2)c1", "product": "NC(=O)c1cccc([CH]CCc2ccccc2)c1 + [H]", "bond_dissociation_enthalpy_kj_per_mol": 376}

{"substituent": "H", "molecule": "CNC(=O)CP(=O)(OC)OC", "product": "CNC(=O)[CH]P(=O)(OC)OC + [H]", "bond_dissociation_enthalpy_kj_per_mol": 407}
{"substituent": "nitro", "molecule": "COP(=O)(CC(=O)NC[N+](=O)[O-])OC", "product": "COP(=O)([CH]C(=O)NC[N+](=O)[O-])OC + [H]", "bond_dissociation_enthalpy_kj_per_mol": 408}
{"substituent": "carboxy", "molecule": "COP(=O)(CC(=O)NCC(=O)O)OC", "product": "COP(=O)([CH]C(=O)NCC(=O)O)OC + [H]", "bond_dissociation_enthalpy_kj_per_mol": 408}
{"substituent": "mercapto", "molecule": "COP(=O)(CC(=O)NCS)OC", "product": "COP(=O)([CH]C(=O)NCS)OC + [H]", "bond_dissociation_enthalpy_kj_per_mol": 408}
{"substituent": "methylsulfonyl", "molecule": "COP(=O)(CC(=O)NCS(C)(=O)=O)OC", "product": "COP(=O)([CH]C(=O)NCS(C)(=O)=O)OC + [H]", "bond_dissociation_enthalpy_kj_per_mol": 409}
{"substituent": "phenyl", "molecule": "COP(=O)(CC(=O)NCc1ccccc1)OC", "product": "COP(=O)([CH]C(=O)NCc1ccccc1)OC + [H]", "bond_dissociation_enthalpy_kj_per_mol": 411}
{"substituent": "acetoxy", "molecule": "COP(=O)(CC(=O)NCOC(C)=O)OC", "product": "COP(=O)([CH]C(=O)NCOC(C)=O)OC + [H]", "bond_dissociation_enthalpy_kj_per_mol": 419}
{"substituent": "acetamido", "molecule": "COP(=O)(CC(=O)NCNC(C)=O)OC", "product": "COP(=O)([CH]C(=O)NCNC(C)=O)OC + [H]", "bond_dissociation_enthalpy_kj_per_mol": 421}

**Proton affinity**

{"substituent": "nitro", "molecule": "O=[N+]([O-])c1cc(F)n[nH]1", "product": "O=[N+]([O-])c1cc(F)[nH+][nH]1", "proton_affinity_kj_per_mol": 793}
{"substituent": "trifluoromethyl", "molecule": "Fc1cc(C(F)(F)F)[nH]n1", "product": "Fc1cc(C(F)(F)F)[nH][nH+]1", "proton_affinity_kj_per_mol": 818}
{"substituent": "methylsulfonyl", "molecule": "CS(=O)(=O)c1cc(F)n[nH]1", "product": "CS(=O)(=O)c1cc(F)[nH+][nH]1", "proton_affinity_kj_per_mol": 828}
{"substituent": "formyl", "molecule": "O=Cc1cc(F)n[nH]1", "product": "O=Cc1cc(F)[nH+][nH]1", "proton_affinity_kj_per_mol": 830}
{"substituent": "carboxy", "molecule": "O=C(O)c1cc(F)n[nH]1", "product": "O=C(O)c1cc(F)[nH+][nH]1", "proton_affinity_kj_per_mol": 837}
{"substituent": "bromo", "molecule": "Fc1cc(Br)[nH]n1", "product": "Fc1cc(Br)[nH][nH+]1", "proton_affinity_kj_per_mol": 845}
{"substituent": "acetyl", "molecule": "CC(=O)c1cc(F)n[nH]1", "product": "CC(=O)c1cc(F)[nH+][nH]1", "proton_affinity_kj_per_mol": 847}
{"substituent": "methoxycarbonyl", "molecule": "COC(=O)c1cc(F)n[nH]1", "product": "COC(=O)c1cc(F)[nH+][nH]1", "proton_affinity_kj_per_mol": 851}
{"substituent": "ethynyl", "molecule": "C#Cc1cc(F)n[nH]1", "product": "C#Cc1cc(F)[nH+][nH]1", "proton_affinity_kj_per_mol": 854}
{"substituent": "vinyl", "molecule": "C=Cc1cc(F)n[nH]1", "product": "C=Cc1cc(F)[nH+][nH]1", "proton_affinity_kj_per_mol": 876}
{"substituent": "methyl", "molecule": "Cc1cc(F)n[nH]1", "product": "Cc1cc(F)[nH+][nH]1", "proton_affinity_kj_per_mol": 880}
{"substituent": "methylthio", "molecule": "CSc1cc(F)n[nH]1", "product": "CSc1cc(F)[nH+][nH]1", "proton_affinity_kj_per_mol": 881}
{"substituent": "methoxy", "molecule": "COc1cc(F)n[nH]1", "product": "COc1cc(F)[nH+][nH]1", "proton_affinity_kj_per_mol": 887}
{"substituent": "ethyl", "molecule": "CCc1cc(F)n[nH]1", "product": "CCc1cc(F)[nH+][nH]1", "proton_affinity_kj_per_mol": 887}
{"substituent": "isopropyl", "molecule": "CC(C)c1cc(F)n[nH]1", "product": "CC(C)c1cc(F)[nH+][nH]1", "proton_affinity_kj_per_mol": 889}
{"substituent": "cyclopropyl", "molecule": "Fc1cc(C2CC2)[nH]n1", "product": "Fc1cc(C2CC2)[nH][nH+]1", "proton_affinity_kj_per_mol": 893}
{"substituent": "benzyl", "molecule": "Fc1cc(Cc2ccccc2)[nH]n1", "product": "Fc1cc(Cc2ccccc2)[nH][nH+]1", "proton_affinity_kj_per_mol": 900}
{"substituent": "aminomethyl", "molecule": "NCc1cc(F)n[nH]1", "product": "NCc1cc(F)[nH+][nH]1", "proton_affinity_kj_per_mol": 901}
{"substituent": "amino", "molecule": "Nc1cc(F)n[nH]1", "product": "Nc1cc(F)[nH+][nH]1", "proton_affinity_kj_per_mol": 902}
{"substituent": "dimethylamino", "molecule": "CN(C)c1cc(F)n[nH]1", "product": "CN(C)c1cc(F)[nH+][nH]1", "proton_affinity_kj_per_mol": 928}